**Computed isomers (isolated molecules, 298.15 K)**

**C11H22O2Si (±0.6 kcal/mol)**

isomer	ΔH relative to the lowest isomer listed (kcal/mol)
CC(C)(C)C(=O)CCC(=O)[Si](C)(C)C	19.0
CC(=O)O[C@@H]1CC[C@@H]([Si](C)(C)C)CC1	0.0

**C14H19N5O2S2 (±0.3 kcal/mol)**

isomer	ΔH relative to the lowest isomer listed (kcal/mol)
C=CN(c1nncs1)N(C=O)C(=O)N[C@H]1CC[C@H]2CSC[C@H]2C1	4.1
C=CN(c1nncs1)N(C=O)C(=O)N[C@H]1CC[C@@H]2CSC[C@@H]2C1	2.8
C=CN(c1nncs1)N(C=O)C(=O)N[C@H]1CC[C@@H]2CSC[C@H]2C1	1.1
C=CN(c1nncs1)N(C=O)C(=O)N[C@H]1CC[C@H]2CSC[C@@H]2C1	0.0

**C11H17F2NS2 (±0.3 kcal/mol)**

isomer	ΔH relative to the lowest isomer listed (kcal/mol)
FC(F)[C@H]1CCS[C@H]2CC[C@H](N[C@H]3CS3)[C@H]21	2.7
FC(F)[C@H]1CCS[C@@H]2CC[C@H](N[C@H]3CS3)[C@H]21	2.6
FC(F)[C@H]1CCS[C@H]2CC[C@H](N[C@@H]3CS3)[C@H]21	1.5
FC(F)[C@H]1CCS[C@H]2CC[C@H](N[C@@H]3CS3)[C@@H]21	0.0

**C11H13NO (±0.2 kcal/mol)**

isomer	ΔH relative to the lowest isomer listed (kcal/mol)
Cc1ccc(/C=C\C=N/CO)cc1	5.5
Cc1ccc(/C=C\C=N\CO)cc1	3.0
Cc1ccc(/C=C/C=N\CO)cc1	2.4
Cc1ccc(/C=C/C=N/CO)cc1	0.0

**C9H14O4 (±0.2 kcal/mol)**

isomer	ΔH relative to the lowest isomer listed (kcal/mol)
C=C[C@H](OC/C=C/CO)OC(C)=O	0.1
C=C[C@H](OC/C=C\CO)OC(C)=O	0.0

**C7H11F3N2 (±0.5 kcal/mol)**

isomer	ΔH relative to the lowest isomer listed (kcal/mol)
N[C@H](C(F)F)[C@H]1CN[C@H]2C[C@]21F	36.3
FC(F)(F)C[C@]12CNCC[C@H]1N2	19.6
N[C@H]1CN[C@@H]2[C@H](C1)[C@H]2C(F)(F)F	19.1
C=CN1CCN(C(F)(F)F)CC1	16.7
C=C[C@]1(F)C[C@@H](C(F)F)[C@H](N)N1	12.6
CC(C)C[C@](N)(C#N)C(F)(F)F	3.6
FC(F)(F)N1CN[C@H]2CCC[C@H]21	0.0
CC(C)[C@](N)(C#N)CC(F)(F)F	0.0

**C15H24N2S (±0.3 kcal/mol)**

isomer	ΔH relative to the lowest isomer listed (kcal/mol)
C[C@H]1C[C@H]2C[C@](C)(CC(C)(C)c3ncns3)[C@@H]2C1	20.1
C[C@H]1C[C@H]2C[C@@](C)(CC(C)(C)c3ncns3)[C@@H]2C1	18.5
C[C@H]1C[C@H]2C[C@](C)(CC(C)(C)c3ncns3)[C@H]2C1	0.5
C[C@H]1C[C@H]2C[C@@](C)(CC(C)(C)c3ncns3)[C@H]2C1	0.0

**C14H12N2O2S (±0.8 kcal/mol)**

isomer	ΔH relative to the lowest isomer listed (kcal/mol)
C[C@H](c1ccccc1)c1sccc1Oc1conn1	52.8
Nc1ccccc1C#Cc1cccc(S(N)(=O)=O)c1	24.3
OC[C@H](Oc1cccc2ccccc12)c1ncsn1	0.0